Vibrations of O=C[C@@H](F)/C=C\c1ccco1, C8H7FO2, calculated (gas phase, harmonic):

Harmonic vibrations (cm^-1): 52, 77, 104, 121, 175, 229, 308, 334, 354, 502, 531, 608, 616, 656, 736, 758, 777, 855, 901, 902, 940, 965, 986, 1044, 1070, 1086, 1109, 1117, 1173, 1226, 1232, 1284, 1292, 1331, 1399, 1410, 1451, 1532, 1616, 1689, 1784, 2960, 3086, 3176, 3193, 3257, 3268, 3292
Zero-point energy: 350 kJ/mol
Entropy at 298.15 K (vibrations below 60 cm^-1 counted as 60): 413.8 J/(mol K)
Rotational constants (GHz): 2.167, 0.659, 0.562